# Geometry (calculated, isolated molecules, Å, at the energy minimum)

## CC(=O)[C@H](O)C[C@@H]1O[C@@H]1Sc1snnc1[N+](=O)[O-], C8H9N3O5S2

Rotational constants (GHz): 0.710, 0.183, 0.165

27
CC(=O)[C@H](O)C[C@@H]1O[C@@H]1Sc1snnc1[N+](=O)[O-]
H -1.5190 0.0445 -2.5591
O 1.7861 3.9435 0.2455
H 0.8813 -1.4246 0.4044
H -1.8892 -1.0159 -3.9299
C -0.2896 -2.3170 -1.1299
C -1.2384 -0.8755 -3.0726
C 0.0705 -1.1140 -0.2576
H 0.4299 -0.2873 -0.8693
O -2.3980 -2.7234 -2.1059
H -1.8577 0.9138 1.9256
S -0.1875 2.0339 0.5282
S 0.9609 0.6494 3.0030
C -1.4119 -2.0179 -2.1183
N 2.8724 2.2177 3.0783
H -0.2021 -0.7802 -3.3938
N 2.5190 3.7051 1.2062
O -0.6479 -3.3976 -0.3143
H -1.5497 -1.4469 1.1878
N 2.4057 1.2103 3.7096
C -1.0911 -0.6757 0.5796
C 2.1133 2.5881 2.0216
H 0.5914 -2.5728 -1.7322
C 0.9774 1.8384 1.7859
O -2.0579 0.1923 -0.0529
O 3.5229 4.3172 1.5072
H -1.4928 -3.7161 -0.6653
C -1.2980 0.7107 1.0183

## CC(C)(C)c1cc(Br)no1, C7H10BrNO

Rotational constants (GHz): 2.738, 0.402, 0.380

20
CC(C)(C)c1cc(Br)no1
H -1.9105 -1.6851 0.6960
H -1.6933 -1.1081 -0.9570
C 0.3356 0.6285 -0.4066
H 0.4266 -2.6064 0.6815
Br 0.6216 3.6837 -2.9646
H 0.6910 -2.0068 -0.9609
H -0.5944 0.6821 2.1558
N 1.8693 2.1274 -1.0697
H 1.0564 0.0518 2.1551
H 1.8040 -1.5526 0.3343
H -0.3005 -1.0245 2.5127
H -1.2733 1.3457 -1.7204
C -0.1145 -0.5352 0.4207
C 0.7603 -1.7498 0.0959
C 0.0230 -0.1799 1.9041
C 0.7493 2.3160 -1.7104
C -1.5724 -0.8428 0.0932
O 1.6062 1.0428 -0.2293
C -0.2704 1.4026 -1.3431
H -2.2141 0.0105 0.3126

## c1nnc2c(ccc3cncnc32)n1, C9H5N5

Rotational constants (GHz): 1.689, 0.587, 0.436

19
c1nnc2c(ccc3cncnc32)n1
C 0.1027 1.2612 1.0443
N 0.6468 2.2371 1.7951
C 1.9586 2.3263 1.7156
C -1.8748 0.1021 0.2990
N -0.8404 -2.5703 -2.0515
C 0.3375 -0.6093 -0.5451
C -1.5907 -1.7807 -1.3100
H -1.9052 1.7395 1.6753
C 0.4885 -2.3340 -1.9991
N 1.1141 -1.4096 -1.2987
C -1.0580 -0.7549 -0.5104
N 2.7898 1.5574 0.9762
H -2.6618 -1.9491 -1.3344
C -1.3182 1.0786 1.0551
H 2.4490 3.0937 2.2974
H 1.1056 -2.9821 -2.6059
C 0.9327 0.4383 0.2612
N 2.2699 0.6052 0.2435
H -2.9460 -0.0495 0.2924